# Heats of reaction, calculated (isolated molecules, 298.15 K, ±3 kJ/mol)

reaction                                                               heat of reaction (kJ/mol)  ΔG (kJ/mol)
O=C(O)C1CCC(CO)CC1 + ClCl = O=C(O)C1(Cl)CCC(CO)CC1 + Cl                -120.4                     -115.9
O=C(O)C1CCC(Cc2ccccc2)CC1 + ClCl = O=C(O)C1CCC(Cc2ccc(Cl)cc2)CC1 + Cl  -123.3                     -120.2
O=CC1CCC(Cc2ccccc2)CC1 + ClCl = O=CC1CCC(Cc2ccccc2Cl)CC1 + Cl          -124.2                     -120.6
O=CC1CCC(F)CC1 + C = C=O + CC1CCC(F)CC1                                41.1                       36.1
O=CC1CCC(S)CC1 + OO = O=C(O)C1CCC(S)CC1 + O                            -370.6                     -364.3
O=CC1CCC(c2ccccc2)CC1 + NO = ON=CC1CCC(c2ccccc2)CC1 + O                -54.5                      -48.2